Calculated geometry and vibrations of CP(C)NCc1nnn[nH]1, C4H10N5P (gas phase, Å, at the energy minimum)

20
CP(C)NCc1nnn[nH]1
C 0.808 -0.715 -1.529
P 1.246 -0.339 0.213
C 2.166 -1.867 0.601
N -0.204 -0.646 1.063
C -0.999 0.502 1.479
C -1.532 1.308 0.338
N -2.703 1.177 -0.243
N -2.704 2.051 -1.287
N -1.590 2.695 -1.354
N -0.841 2.242 -0.333
H 0.123 0.038 -1.919
H 0.342 -1.698 -1.620
H 1.711 -0.701 -2.141
H 2.448 -1.863 1.652
H 1.567 -2.755 0.395
H 3.071 -1.904 -0.004
H -0.784 -1.392 0.700
H -1.845 0.160 2.070
H -0.381 1.137 2.114
H 0.100 2.569 -0.194

Frequencies (harmonic, cm-1): 27, 53, 75, 143, 192, 196, 231, 253, 266, 303, 343, 470, 553, 603, 690, 693, 723, 735, 769, 808, 833, 880, 902, 967, 985, 999, 1070, 1077, 1100, 1126, 1227, 1274, 1319, 1333, 1350, 1386, 1426, 1462, 1463, 1472, 1473, 1481, 1482, 1584, 3022, 3029, 3070, 3108, 3116, 3124, 3132, 3140, 3527, 3648
Zero-point energy: 99.7 kcal/mol
Entropy at 298.15 K (vibrations below 60 cm^-1 counted as 60): 433.8 J/(mol K)
Rotational constants (GHz): 2.571, 0.687, 0.618